Computed vibrations of O=C(O)[C@H]1CCCCc2cc3nn[nH]c3nc21, C11H12N4O2 (gas phase, harmonic)

Harmonic vibrations (cm^-1): 51, 59, 83, 125, 167, 186, 215, 253, 282, 328, 353, 360, 399, 416, 447, 474, 510, 523, 538, 580, 613, 682, 698, 700, 750, 754, 793, 802, 813, 856, 883, 891, 923, 930, 966, 992, 1006, 1048, 1069, 1101, 1123, 1151, 1159, 1179, 1199, 1234, 1248, 1274, 1284, 1297, 1304, 1321, 1353, 1365, 1373, 1384, 1400, 1402, 1409, 1417, 1445, 1486, 1493, 1500, 1504, 1534, 1633, 1663, 1810, 3021, 3027, 3043, 3046, 3066, 3073, 3078, 3092, 3100, 3196, 3676, 3770
Zero-point energy: 145.5 kcal/mol
Entropy at 298.15 K (vibrations below 60 cm^-1 counted as 60): 477.6 J/(mol K)
Rotational constants (GHz): 0.978, 0.323, 0.285